Bonds broken and formed (computed, isolated molecules, 298.15 K, bond dissociation enthalpies in kJ/mol, machine-learned potential, ±2 kJ/mol):

CC(=O)Oc1cccc(C(C)=O)c1 + [H][H] (hydrogen) -> CC=O (acetaldehyde) + CC(=O)Oc1ccccc1 (phenyl acetate)
Broken: C-C in CC(=O)Oc1cccc(C(C)=O)c1 410.0, H-H in [H][H] (hydrogen) 435.4
Formed: C-H in CC=O (acetaldehyde) 372.9, C-H in CC(=O)Oc1ccccc1 (phenyl acetate) 472.3
ΔH = 845.4 - 845.2 = 0.2 kJ/mol

CC(=O)Oc1cccc(C)c1 + CCl (chloromethane) -> CCc1cccc(OC(C)=O)c1 + Cl (hydrogen chloride)
Broken: C-H in CC(=O)Oc1cccc(C)c1 375.5, C-Cl in CCl (chloromethane) 349.7
Formed: C-C in CCc1cccc(OC(C)=O)c1 325.5, H-Cl in Cl (hydrogen chloride) 431.1
ΔH = 725.2 - 756.6 = -31.4 kJ/mol

CC(=O)Oc1cccc(N(C)C)c1 + [H][H] (hydrogen) -> CNc1cccc(OC(C)=O)c1 + C (methane)
Broken: N-C in CC(=O)Oc1cccc(N(C)C)c1 293.1, H-H in [H][H] (hydrogen) 435.4
Formed: N-H in CNc1cccc(OC(C)=O)c1 371.7, C-H in C (methane) 438.0
ΔH = 728.5 - 809.7 = -81.2 kJ/mol

CC(=O)c1cccc(C(=O)O)c1 + Cl (hydrogen chloride) -> CCl (chloromethane) + O=Cc1cccc(C(=O)O)c1
Broken: C-C in CC(=O)c1cccc(C(=O)O)c1 358.8, Cl-H in Cl (hydrogen chloride) 431.1
Formed: C-Cl in CCl (chloromethane) 349.7, C-H in O=Cc1cccc(C(=O)O)c1 382.0
ΔH = 789.9 - 731.7 = 58.2 kJ/mol

CC(=O)c1cccc(C)c1 + C (methane) -> CC(=O)c1cc(C)cc(C)c1 + [H][H] (hydrogen)
Broken: C-H in CC(=O)c1cccc(C)c1 471.6, C-H in C (methane) 438.0
Formed: C-C in CC(=O)c1cc(C)cc(C)c1 432.0, H-H in [H][H] (hydrogen) 435.4
ΔH = 909.6 - 867.4 = 42.2 kJ/mol